**Computed weakest bonds (gas phase, 298.15 K, machine-learned potential, ±1.8 kJ/mol)**

molecule: weakest bond | bond dissociation enthalpy (kJ/mol)
- CN(CCl)[N+](=O)[O-]: N-N | 198